A distorted molecule: calculated forces (eV/Å, ±0.009) and positions (Å); atoms in the order of the SMILES, hydrogens last

C=CCC(=C=O)CC#CC

Energy above the relaxed shape: 0.820 eV

20
forces, positions
C 2.701 -0.142 0.293 1.627 1.405 -1.626
C 2.041 1.549 -0.123 1.722 1.453 -0.309
C -1.571 -2.992 0.779 0.580 1.512 0.577
C -0.043 0.475 -1.284 0.633 0.248 1.491
C 0.223 -0.976 1.832 0.722 0.391 2.786
O -0.185 0.321 -1.750 0.820 0.411 3.971
C 3.140 1.472 3.065 0.543 -1.146 0.757
C -4.902 -1.154 -3.244 -0.638 -1.280 0.059
C 4.134 0.911 3.072 -1.659 -1.471 -0.618
C -2.361 0.685 -2.936 -2.855 -1.603 -1.326
H -0.139 -0.008 0.077 2.521 1.444 -2.242
H -2.475 -0.288 -1.233 0.748 1.217 -2.100
H -1.089 -0.423 -0.328 2.732 1.660 0.139
H 0.565 0.558 -0.049 -0.388 1.365 0.053
H -0.037 1.208 0.634 0.549 2.372 1.181
H -0.274 0.188 -0.032 1.439 -1.266 0.131
H -0.331 -0.412 -0.317 0.683 -1.847 1.585
H 0.252 -0.284 0.208 -3.735 -1.867 -0.742
H 0.597 -1.164 0.601 -3.165 -0.620 -1.827
H -0.246 0.475 0.736 -2.737 -2.331 -2.169